**Calculated conformers (gas phase, atoms numbered as in the SMILES, hydrogens last, ±0.1 kcal/mol)**

CC(=O)Nc1ccncc1-c1ccccc1

conformer	shape	ΔE (kcal/mol)
1	C1-C2-N4-C5 177°; C2-N4-C5-C6 2°; C9-C10-C11-C12 -90°	0.00
2	C1-C2-N4-C5 3°; C2-N4-C5-C6 -39°; C9-C10-C11-C12 -51°	3.01
3	C1-C2-N4-C5 180°; C2-N4-C5-C6 -125°; C9-C10-C11-C12 -124°	3.98
4	C1-C2-N4-C5 -1°; C2-N4-C5-C6 -125°; C9-C10-C11-C12 -131°	3.98

C[C@@H]1CC[C@@H](/N=C/[C@H]2CCc3ncnnc3C2)CC1

conformer	shape	ΔE (kcal/mol)
1	C4-C5-N6-C7 -116°; N6-C7-C8-C9 -114°; C1 on C2 equatorial; N6 on C5 equatorial	0.00
2	C4-C5-N6-C7 -116°; N6-C7-C8-C9 2°; C1 on C2 equatorial; N6 on C5 equatorial	0.08
3	C4-C5-N6-C7 -121°; N6-C7-C8-C9 118°; C1 on C2 equatorial; N6 on C5 equatorial	0.42
4	C4-C5-N6-C7 60°; N6-C7-C8-C9 -121°; C1 on C2 equatorial; N6 on C5 equatorial	3.08